**Bonds broken and formed, computed (gas phase, 298.15 K, bond dissociation enthalpies in kcal/mol, ±0.5 kcal/mol)**

CCCCCC(C)=O + water (O) -> acetic acid (CC(=O)O) + pentane (CCCCC): ΔH -8.2 kcal/mol
  broken: C-C in CCCCCC(C)=O 83.8, O-H in water (O) 118.6
  formed: C-O in acetic acid (CC(=O)O) 109.3, C-H in pentane (CCCCC) 101.3

N#CCCNC(=O)C(N)CCl + chlorine (ClCl) -> N#CCCNC(=O)C(N)Cl + dichloromethane (ClCCl): ΔH -16.4 kcal/mol
  broken: C-C in N#CCCNC(=O)C(N)CCl 72.7, Cl-Cl in chlorine (ClCl) 57.8
  formed: C-Cl in N#CCCNC(=O)C(N)Cl 68.1, C-Cl in dichloromethane (ClCCl) 78.8